Bond dissociation enthalpy by substituent, calculated (gas phase, 298.15 K, ±2 kJ/mol)

substituent	molecule	product	bond dissociation enthalpy (kJ/mol)
silyl	OB(O)c1cccc([SiH3])c1	OB(O)c1cc[c]c([SiH3])c1 + [H]	464.3
aminomethyl	NCc1cccc(B(O)O)c1	NCc1[c]ccc(B(O)O)c1 + [H]	470.2
H	OB(O)c1ccccc1	OB(O)c1cc[c]cc1 + [H]	470.5
chloromethyl	OB(O)c1cccc(CCl)c1	OB(O)c1cc[c]c(CCl)c1 + [H]	472.6
methoxycarbonyl	COC(=O)c1cccc(B(O)O)c1	COC(=O)c1[c]ccc(B(O)O)c1 + [H]	475.1
bromo	OB(O)c1cccc(Br)c1	OB(O)c1cc[c]c(Br)c1 + [H]	476.5

substituent	molecule	product	bond dissociation enthalpy (kJ/mol)
acetamido	CC(=O)NCC(=O)C(C)=O	CC(=O)N[CH]C(=O)C(C)=O + [H]	325.3
2-thienyl	CC(=O)C(=O)Cc1cccs1	CC(=O)C(=O)[CH]c1cccs1 + [H]	325.4
4-methoxyphenyl	COc1ccc(CC(=O)C(C)=O)cc1	COc1ccc([CH]C(=O)C(C)=O)cc1 + [H]	335.9
methoxy	COCC(=O)C(C)=O	CO[CH]C(=O)C(C)=O + [H]	340.4
methylthio	CSCC(=O)C(C)=O	CS[CH]C(=O)C(C)=O + [H]	342.3
4-chlorophenyl	CC(=O)C(=O)Cc1ccc(Cl)cc1	CC(=O)C(=O)[CH]c1ccc(Cl)cc1 + [H]	342.8
ethynyl	C#CCC(=O)C(C)=O	C#C[CH]C(=O)C(C)=O + [H]	349.5
fluoro	CC(=O)C(=O)CF	CC(=O)C(=O)[CH]F + [H]	373.2
cyclobutyl	CC(=O)C(=O)CC1CCC1	CC(=O)C(=O)[CH]C1CCC1 + [H]	373.2
ethyl	CCCC(=O)C(C)=O	CC[CH]C(=O)C(C)=O + [H]	376.7
formyl	CC(=O)C(=O)CC=O	CC(=O)C(=O)[CH]C=O + [H]	378.0
tert-butyl	CC(=O)C(=O)CC(C)(C)C	CC(=O)C(=O)[CH]C(C)(C)C + [H]	379.2
methoxymethyl	COCCC(=O)C(C)=O	COC[CH]C(=O)C(C)=O + [H]	382.4
propargyl	C#CCCC(=O)C(C)=O	C#CC[CH]C(=O)C(C)=O + [H]	383.0
chloromethyl	CC(=O)C(=O)CCCl	CC(=O)C(=O)[CH]CCl + [H]	383.6
carboxy	CC(=O)C(=O)CC(=O)O	CC(=O)C(=O)[CH]C(=O)O + [H]	388.5
dihydroxyboryl	CC(=O)C(=O)CB(O)O	CC(=O)C(=O)[CH]B(O)O + [H]	390.5
difluoromethyl	CC(=O)C(=O)CC(F)F	CC(=O)C(=O)[CH]C(F)F + [H]	398.1
nitro	CC(=O)C(=O)C[N+](=O)[O-]	CC(=O)C(=O)[CH][N+](=O)[O-] + [H]	406.6
trifluoromethyl	CC(=O)C(=O)CC(F)(F)F	CC(=O)C(=O)[CH]C(F)(F)F + [H]	407.5